# Computed electron affinities of radicals (isolated molecules, 298.15 K, from a machine-learned potential, ±0.02 eV)

| radical | anion | electron affinity (eV) |
| --- | --- | --- |
| [CH2]C(=O)c1nc(SC)co1 | [CH2-]C(=O)c1nc(SC)co1 | 2.297 |